## Computed conformers (isolated molecules, atoms numbered as in the SMILES, hydrogens last, from a machine-learned potential, ±0.004 eV)

### CO[C@]12C[C@H]1CC[C@H](Cl)[C@@H]2COc1nc(SC)co1

conformer,shape,energy above the lowest (eV)
1,C1-O2-C3-C4 128°; C8-C10-C11-O12 56°; C10-C11-O12-C13 -176°; C11-O12-C13-N14 -1°; N14-C15-S16-C17 54°,0.000
2,C1-O2-C3-C4 130°; C8-C10-C11-O12 59°; C10-C11-O12-C13 -171°; C11-O12-C13-N14 0°; N14-C15-S16-C17 53°,0.002
3,C1-O2-C3-C4 130°; C8-C10-C11-O12 58°; C10-C11-O12-C13 -179°; C11-O12-C13-N14 0°; N14-C15-S16-C17 -178°,0.025
4,C1-O2-C3-C4 128°; C8-C10-C11-O12 155°; C10-C11-O12-C13 -77°; C11-O12-C13-N14 0°; N14-C15-S16-C17 -56°,0.043

### CO[C@]12C[C@@H]1CC[C@H](Cl)[C@@H]2COc1nc(SC)co1

conformer,shape,energy above the lowest (eV)
1,C1-O2-C3-C4 -70°; C8-C10-C11-O12 -177°; C10-C11-O12-C13 -75°; C11-O12-C13-N14 -2°; N14-C15-S16-C17 -57°,0.000
2,C1-O2-C3-C4 -70°; C8-C10-C11-O12 -178°; C10-C11-O12-C13 -76°; C11-O12-C13-N14 0°; N14-C15-S16-C17 179°,0.028
3,C1-O2-C3-C4 -72°; C8-C10-C11-O12 177°; C10-C11-O12-C13 176°; C11-O12-C13-N14 -2°; N14-C15-S16-C17 -52°,0.034
4,C1-O2-C3-C4 -71°; C8-C10-C11-O12 177°; C10-C11-O12-C13 -179°; C11-O12-C13-N14 -1°; N14-C15-S16-C17 -51°,0.036

### CO[C@]12C[C@]3(S(N)(=O)=O)N[C@]13CC[C@@H](Nc1nnsn1)CCO2

conformer,shape,energy above the lowest (eV)
1,C1-O2-C3-C4 -64°; C4-C5-S6-N7 -72°; C5-S6-N7-H29 -64°; C13-C14-N15-C16 -71°; C14-N15-C16-N17 167°,0.000
2,C1-O2-C3-C4 -64°; C4-C5-S6-N7 -71°; C5-S6-N7-H29 -105°; C13-C14-N15-C16 -69°; C14-N15-C16-N17 -20°,0.022
3,C1-O2-C3-C4 72°; C4-C5-S6-N7 -81°; C5-S6-N7-H29 -106°; C13-C14-N15-C16 -167°; C14-N15-C16-N17 15°,0.080
4,C1-O2-C3-C4 -63°; C4-C5-S6-N7 169°; C5-S6-N7-H29 -111°; C13-C14-N15-C16 -70°; C14-N15-C16-N17 169°,0.096
5,C1-O2-C3-C4 66°; C4-C5-S6-N7 -71°; C5-S6-N7-H29 122°; C13-C14-N15-C16 -68°; C14-N15-C16-N17 -19°,0.116

### CO[C@]12CC[C@H](C(C)(C)C(F)F)[C@H]1OCNC2

conformer,shape,energy above the lowest (eV)
1,C1-O2-C3-C4 75°; C5-C6-C7-C8 -69°; C6-C7-C10-F11 -177°; O2 on C3 axial; C4 on C3 equatorial; C6 on C13 axial,0.000
2,C1-O2-C3-C4 -62°; C5-C6-C7-C8 56°; C6-C7-C10-F11 -176°; O2 on C3 axial; C4 on C3 equatorial; C6 on C13 axial,0.030
3,C1-O2-C3-C4 72°; C5-C6-C7-C8 164°; C6-C7-C10-F11 174°; O2 on C3 axial; C4 on C3 equatorial; C6 on C13 axial,0.041
4,C1-O2-C3-C4 -66°; C5-C6-C7-C8 -73°; C6-C7-C10-F11 56°; O2 on C3 axial; C4 on C3 equatorial; C6 on C13 axial,0.071
5,C1-O2-C3-C4 178°; C5-C6-C7-C8 -71°; C6-C7-C10-F11 -176°; O2 on C3 axial; C4 on C3 equatorial; C6 on C13 axial,0.097